Enthalpies of homolysis, computed (gas phase, 298.15 K, from a machine-learned potential, ±0.5 kcal/mol):

**C#CC1CN(N(C)C)CCO1**

bond: radicals formed | enthalpy of homolysis (kcal/mol)
C-C: [C]#C + CN(C)N1C[CH]OCC1 | 120.4
N-N: C#CC1C[N]CCO1 + C[N]C | 57.1
C-N: C#CC1CN([N]C)CCO1 + methyl radical, [CH3] | 63.8
C-H: [C]#CC1CN(N(C)C)CCO1 + hydrogen atom, [H] | 132.7
C-H: C#C[C]1CN(N(C)C)CCO1 + hydrogen atom, [H] | 86.2
C-H: C#CC1[CH]N(N(C)C)CCO1 + hydrogen atom, [H] | 92.8
C-H: C#CC1CN(N([CH2])C)CCO1 + hydrogen atom, [H] | 92.3
C-H: C#CC1CN(N(C)C)[CH]CO1 + hydrogen atom, [H] | 93.1
C-H: C#CC1CN(N(C)C)C[CH]O1 + hydrogen atom, [H] | 97.1

**Nc1cccnc1S**

C-N: amino radical, [NH2] + Sc1[c]cccn1 | 105.3
C-S: Nc1[c]nccc1 + sulfanyl radical, [SH] | 84.7
N-H: [NH]c1cccnc1S + hydrogen atom, [H] | 89.9
C-H: Nc1[c]ccnc1S + hydrogen atom, [H] | 112.7
C-H: Nc1c[c]cnc1S + hydrogen atom, [H] | 113.6
C-H: Nc1cc[c]nc1S + hydrogen atom, [H] | 109.0
S-H: Nc1cccnc1[S] + hydrogen atom, [H] | 79.8

**COC(=O)c1cc(C=O)ccn1**

C-O: methyl radical, [CH3] + [O]C(=O)c1cc(C=O)ccn1 | 88.4
C-O: methoxy radical, C[O] + O=[C]c1cc(C=O)ccn1 | 101.1
C-C: CO[C]=O + O=Cc1c[c]ncc1 | 100.3
C-C: COC(=O)c1c[c]ccn1 + formyl radical, [CH]=O | 96.7
C-H: [CH2]OC(=O)c1cc(C=O)ccn1 + hydrogen atom, [H] | 99.3
C-H: COC(=O)c1[c]c(C=O)ccn1 + hydrogen atom, [H] | 115.5
C-H: COC(=O)c1cc([C]=O)ccn1 + hydrogen atom, [H] | 91.8
C-H: COC(=O)c1cc(C=O)[c]cn1 + hydrogen atom, [H] | 114.8
C-H: COC(=O)c1cc(C=O)c[c]n1 + hydrogen atom, [H] | 108.2

**N#Cc1cccc(F)c1**

C-C: [C]#N + Fc1c[c]ccc1 | 132.7
C-F: N#Cc1c[c]ccc1 + fluorine atom, [F] | 126.0
C-H: N#Cc1[c]ccc(F)c1 + hydrogen atom, [H] | 115.5
C-H: N#Cc1c[c]cc(F)c1 + hydrogen atom, [H] | 113.8
C-H: N#Cc1cc[c]c(F)c1 + hydrogen atom, [H] | 115.7
C-H: N#Cc1[c]c(F)ccc1 + hydrogen atom, [H] | 117.3